# Tautomeric equilibria (calculated, isolated molecules, 298.15 K, machine-learned potential, ±0.4 kcal/mol)

tautomer A: tautomer B; ΔH (A to B) (kcal/mol); ΔG (A to B) (kcal/mol)
CCC=CC(O)=CF: CCC=CC(=O)CF; -7.8; -8.3
CC=CC=C(O)CF: CCC=CC(=O)CF; -5.7; -6.0
CC=CCC(=O)CF: CCC=CC(=O)CF; -1.3; -0.8
CC=CCC(O)=CF: CCC=CC(=O)CF; -10.3; -10.5